## Bond dissociation enthalpies, calculated (gas phase, 298.15 K, ±0.4 kcal/mol)

### C=CC=NOC(C)=O

bond,radicals formed,bond dissociation enthalpy (kcal/mol)
C-H,[CH]=CC=NOC(C)=O + [H] (hydrogen atom),112.2
C-C,[CH]=C (vinyl radical) + [CH]=NOC(C)=O,111.1
C-H,C=C[C]=NOC(C)=O + [H] (hydrogen atom),105.1
C-H,C=[C]C=NOC(C)=O + [H] (hydrogen atom),103.6
C-H,[CH2]C(=O)ON=CC=C + [H] (hydrogen atom),98.7
C-C,C=CC=NO[C]=O + [CH3] (methyl radical),92.4
C-O,C=CC=N[O] + C[C]=O (acetyl radical),72.5
N-O,C=CC=[N] + CC([O])=O,51.8

### COC(C)Br

bond,radicals formed,bond dissociation enthalpy (kcal/mol)
C-H,[CH2]C(Br)OC + [H] (hydrogen atom),100.2
C-H,[CH2]OC(C)Br + [H] (hydrogen atom),98.4
C-H,CO[C](C)Br + [H] (hydrogen atom),96.0
C-C,CO[CH]Br + [CH3] (methyl radical),90.2
C-O,C[O] (methoxy radical) + C[CH]Br,89.0
C-O,[CH3] (methyl radical) + CC([O])Br,85.6
C-Br,C[CH]OC + [Br] (bromine atom),70.5

### ClPCBr

bond,radicals formed,bond dissociation enthalpy (kcal/mol)
C-H,ClP[CH]Br + [H] (hydrogen atom),96.3
Cl-P,[Cl] (chlorine atom) + [PH]CBr,82.0
P-H,Cl[P]CBr + [H] (hydrogen atom),77.1
C-P,[PH]Cl + [CH2]Br,69.1
C-Br,[CH2]PCl + [Br] (bromine atom),66.1